Calculated reaction energies (isolated molecules, 298.15 K, ±0.7 kcal/mol):

reaction: type | ΔH (kcal/mol) | ΔG (kcal/mol)
C#Cc1cccnc1C(=O)OC + chlorine, ClCl = C#Cc1cc(Cl)cnc1C(=O)OC + hydrogen chloride, Cl: chlorination of the aromatic ring | -27.9 | -27.5
C#Cc1cccnc1C(=O)OC + chlorine, ClCl = C#Cc1cccnc1C(=O)OCCl + hydrogen chloride, Cl: chlorination of a saturated carbon | -28.1 | -27.2
C#Cc1cccnc1C(=O)OC + water, O = C#Cc1cccnc1C(=O)O + methanol, CO: hydrolysis of the C(=O)-O bond | 1.7 | 0.8
C#Cc1cccnc1C(=O)OC + nitric acid, O[N+](=O)[O-] = C#Cc1ccc([N+](=O)[O-])nc1C(=O)OC + water, O: nitration of the aromatic ring with nitric acid | -27.5 | -26.1
N#CCCCCCCl + methane, C = CCCC#N + CCCCl: exchange of groups with methane | 2.5 | 0.4
N#CCCCCCCl + water, O = NC(=O)CCCCCCl: addition of water to the C≡N bond | -17.1 | -6.2
N#CCCCCCCl + methane, C = hydrogen cyanide, C#N + CCCCCCCl: exchange of groups with methane | 10.3 | 9.7
N#CCCCCCCl = C=CCCCC#N + hydrogen chloride, Cl: loss of hydrogen chloride | 14.2 | 3.8
CCSCc1ccc([N+](=O)[O-])cc1 + chlorine, ClCl = CCSC(Cl)c1ccc([N+](=O)[O-])cc1 + hydrogen chloride, Cl: chlorination of a saturated carbon | -27.4 | -26.9
CCSCc1ccc([N+](=O)[O-])cc1 + 3 hydrogen, [H][H] = CCSCc1ccc(N)cc1 + 2 water, O: reduction of the nitro group with hydrogen | -109.0 | -105.9
CCSCc1ccc([N+](=O)[O-])cc1 + hydrogen peroxide, OO = CCS(=O)Cc1ccc([N+](=O)[O-])cc1 + water, O: oxidation of the sulfur atom with hydrogen peroxide | -52.4 | -50.9
CCSCc1ccc([N+](=O)[O-])cc1 + chlorine, ClCl = CCSCc1ccc([N+](=O)[O-])c(Cl)c1 + hydrogen chloride, Cl: chlorination of the aromatic ring | -22.2 | -21.6